Bond lengths and angles of CCCC(=O)/C=C(\O)CC(C)=O (calculated, gas phase, atoms numbered as in the SMILES, hydrogens last)

| bond | length (Å) |
| --- | --- |
| C1-C2 | 1.523 |
| C2-C3 | 1.520 |
| C3-C4 | 1.510 |
| C4=O5 | 1.239 |
| C4-C6 | 1.447 |
| C6=C7 | 1.359 |
| C7-O8 | 1.328 |
| C7-C9 | 1.496 |
| C9-C10 | 1.529 |
| C10-C11 | 1.502 |
| C10=O12 | 1.209 |
| C1-H13 | 1.091 |
| C1-H14 | 1.088 |
| C1-H15 | 1.089 |
| C2-H16 | 1.091 |
| C2-H17 | 1.089 |
| C3-H18 | 1.095 |
| C3-H19 | 1.093 |
| C6-H20 | 1.078 |
| O8-H21 | 0.996 |
| C9-H22 | 1.090 |
| C9-H23 | 1.086 |
| C11-H24 | 1.085 |
| C11-H25 | 1.091 |
| C11-H26 | 1.089 |

| angle | value (degrees) |
| --- | --- |
| C1-C2-C3 | 112.4 |
| C2-C3-C4 | 114.0 |
| C3-C4-O5 | 120.7 |
| C3-C4-C6 | 117.9 |
| O5-C4-C6 | 121.4 |
| C4-C6-C7 | 120.5 |
| C6-C7-O8 | 122.6 |
| C6-C7-C9 | 123.2 |
| O8-C7-C9 | 114.1 |
| C7-C9-C10 | 110.5 |
| C9-C10-C11 | 116.9 |
| C9-C10-O12 | 120.2 |
| C11-C10-O12 | 123.0 |